Reaction energies, calculated (gas phase, 298.15 K, ±0.03 eV):

| reaction | type | ΔH (eV) |
| --- | --- | --- |
| O=[N+]([O-])C1CCSC1 + chlorine, ClCl → O=[N+]([O-])C1CCSC1Cl + hydrogen chloride, Cl | chlorination of a saturated carbon | -1.220 |
| O=[N+]([O-])C1CCSC1 + chlorine, ClCl → O=[N+]([O-])C1CSCC1Cl + hydrogen chloride, Cl | chlorination of a saturated carbon | -1.213 |
| O=[N+]([O-])C1CCSC1 + 3 hydrogen, [H][H] → NC1CCSC1 + 2 water, O | reduction of the nitro group with hydrogen | -4.538 |
| O=[N+]([O-])C1CCSC1 + hydrogen peroxide, OO → O=[N+]([O-])C1CCS(=O)C1 + water, O | oxidation of the sulfur atom with hydrogen peroxide | -2.235 |
| O=[N+]([O-])C1CCSN1 + chlorine, ClCl → O=[N+]([O-])C1(Cl)CCSN1 + hydrogen chloride, Cl | chlorination of a saturated carbon | -1.166 |
| O=[N+]([O-])C1CCSN1 + chlorine, ClCl → O=[N+]([O-])C1CC(Cl)SN1 + hydrogen chloride, Cl | chlorination of a saturated carbon | -1.200 |
| O=[N+]([O-])C1CCSN1 + 3 hydrogen, [H][H] → NC1CCSN1 + 2 water, O | reduction of the nitro group with hydrogen | -4.710 |
| O=[N+]([O-])C1CNCO1 + chlorine, ClCl → O=[N+]([O-])C1(Cl)CNCO1 + hydrogen chloride, Cl | chlorination of a saturated carbon | -1.104 |
| O=[N+]([O-])C1CNCO1 + 3 hydrogen, [H][H] → NC1CNCO1 + 2 water, O | reduction of the nitro group with hydrogen | -4.622 |
| O=[N+]([O-])C1CNCO1 + chlorine, ClCl → O=[N+]([O-])C1OCNC1Cl + hydrogen chloride, Cl | chlorination of a saturated carbon | -1.222 |
| O=[N+]([O-])C1NCCCS1 + chlorine, ClCl → O=[N+]([O-])C1NCC(Cl)CS1 + hydrogen chloride, Cl | chlorination of a saturated carbon | -1.271 |
| O=[N+]([O-])C1NCCCS1 + chlorine, ClCl → O=[N+]([O-])C1(Cl)NCCCS1 + hydrogen chloride, Cl | chlorination of a saturated carbon | -1.102 |
| O=[N+]([O-])C1NCCCS1 + hydrogen peroxide, OO → O=[N+]([O-])C1NCCCS1=O + water, O | oxidation of the sulfur atom with hydrogen peroxide | -2.157 |
| O=[N+]([O-])C1NCCCS1 + 3 hydrogen, [H][H] → NC1NCCCS1 + 2 water, O | reduction of the nitro group with hydrogen | -4.672 |
| O=[N+]([O-])C1NCCO1 + chlorine, ClCl → O=[N+]([O-])C1NCC(Cl)O1 + hydrogen chloride, Cl | chlorination of a saturated carbon | -1.398 |
| O=[N+]([O-])C1NCCO1 + chlorine, ClCl → O=[N+]([O-])C1NC(Cl)CO1 + hydrogen chloride, Cl | chlorination of a saturated carbon | -1.379 |
| O=[N+]([O-])C1NCCO1 + 3 hydrogen, [H][H] → NC1NCCO1 + 2 water, O | reduction of the nitro group with hydrogen | -4.688 |
| O=[N+]([O-])C1SC1C=NO + chlorine, ClCl → O=[N+]([O-])C1(Cl)SC1C=NO + hydrogen chloride, Cl | chlorination of a saturated carbon | -0.943 |
| O=[N+]([O-])C1SC1C=NO + chlorine, ClCl → O=[N+]([O-])C1SC1(Cl)C=NO + hydrogen chloride, Cl | chlorination of a saturated carbon | -0.939 |
| O=[N+]([O-])C1SC1C=NO + 3 hydrogen, [H][H] → NC1SC1C=NO + 2 water, O | reduction of the nitro group with hydrogen | -4.817 |
| O=[N+]([O-])C1SC1C=NO + hydrogen, [H][H] → O=[N+]([O-])C1SC1CNO | hydrogenation of the C=N bond | -0.696 |
| O=[N+]([O-])C1SC1C=NO + hydrogen peroxide, OO → O=[N+]([O-])C1C(C=NO)S1=O + water, O | oxidation of the sulfur atom with hydrogen peroxide | -2.017 |
| O=[N+]([O-])C1SC1C=NO + methane, C → C=NO + CC1SC1[N+](=O)[O-] | exchange of groups with methane | 0.191 |
| O=[N+]([O-])C1SCC1O → O=[N+]([O-])C1C=CS1 + water, O | loss of water | 0.804 |
| O=[N+]([O-])C1SCC1O → O=[N+]([O-])C1=CCS1 + water, O | loss of water | 0.747 |
| O=[N+]([O-])C1SCC1O + 3 hydrogen, [H][H] → NC1SCC1O + 2 water, O | reduction of the nitro group with hydrogen | -4.718 |
| O=[N+]([O-])C1SCC1O → O=C1CSC1[N+](=O)[O-] + hydrogen, [H][H] | loss of hydrogen from the alcohol | 0.885 |
| O=[N+]([O-])C1SCC1O + chlorine, ClCl → O=[N+]([O-])C1SC(Cl)C1O + hydrogen chloride, Cl | chlorination of a saturated carbon | -1.228 |
| O=[N+]([O-])C1SCC1O + hydrogen peroxide, OO → O=[N+]([O-])C1C(O)CS1=O + water, O | oxidation of the sulfur atom with hydrogen peroxide | -2.067 |
| O=[N+]([O-])C1SCC1O + chlorine, ClCl → O=[N+]([O-])C1(Cl)SCC1O + hydrogen chloride, Cl | chlorination of a saturated carbon | -1.069 |
| O=[N+]([O-])Cn1cccn1 + chlorine, ClCl → O=[N+]([O-])Cn1nccc1Cl + hydrogen chloride, Cl | chlorination of the aromatic ring | -1.144 |
| O=[N+]([O-])Cn1cccn1 + chlorine, ClCl → O=[N+]([O-])Cn1ccc(Cl)n1 + hydrogen chloride, Cl | chlorination of the aromatic ring | -1.172 |
| O=[N+]([O-])Cn1cccn1 + chlorine, ClCl → O=[N+]([O-])C(Cl)n1cccn1 + hydrogen chloride, Cl | chlorination of a saturated carbon | -0.986 |
| O=[N+]([O-])Cn1cccn1 + nitric acid, O[N+](=O)[O-] → O=[N+]([O-])Cn1cc([N+](=O)[O-])cn1 + water, O | nitration of the aromatic ring with nitric acid | -1.122 |
| O=[N+]([O-])Cn1cccn1 + nitric acid, O[N+](=O)[O-] → O=[N+]([O-])Cn1nccc1[N+](=O)[O-] + water, O | nitration of the aromatic ring with nitric acid | -1.041 |
| O=[N+]([O-])Cn1cccn1 + 3 hydrogen, [H][H] → NCn1cccn1 + 2 water, O | reduction of the nitro group with hydrogen | -4.768 |